**Reaction enthalpies from bond strengths, calculated (gas phase, 298.15 K, bond dissociation enthalpies in kcal/mol, ±0.5 kcal/mol)**

C#Cc1nc(Br)c[nH]1 + [H][H] -> C#Cc1ncc[nH]1 + Br
Broken: C-Br in C#Cc1nc(Br)c[nH]1 84.7, H-H in [H][H] 104.1
Formed: C-H in C#Cc1ncc[nH]1 117.6, Br-H in Br 87.2
ΔH = 188.8 - 204.8 = -16.0 kcal/mol